## Electron affinities of radicals, computed (gas phase, 298.15 K, machine-learned potential, ±2 kJ/mol)

radical: anion; electron affinity (kJ/mol)
CCC1CCC([NH])C(S(C)(=O)=O)C1: CCC1CCC([NH-])C(S(C)(=O)=O)C1; 157.3
CCC1CCC(N)[C](S(C)(=O)=O)C1: CCC1CCC(N)[C-](S(C)(=O)=O)C1; 178.1
[CH2]S(=O)(=O)C1CC(CC)CCC1N: [CH2-]S(=O)(=O)C1CC(CC)CCC1N; 226.4
[O]CCC1CCC=CC1CO: [O-]CCC1CCC=CC1CO; 270.9
[O]CC1C=CCCC1CCO: [O-]CC1C=CCCC1CCO; 270.4
CC(C)C1=CC=C(c2ccc(Cl)cc2)[N]1: CC(C)c1ccc(-c2ccc(Cl)cc2)[n-]1; 233.0
[O]CCN1CCCO1: [O-]CCN1CCCO1; 197.7